# Computed conformers of CS[C@@]1(CCO)[C@@H](C)CN(CO)[C@@H]1S(=O)(=O)CCl (gas phase, atoms numbered as in the SMILES, hydrogens last, ±0.4 kJ/mol)

conformer	shape	energy above the lowest (kJ/mol)
1	C1-S2-C3-C4 -180°; S2-C3-C4-C5 -54°; C3-C4-C5-O6 -153°; C4-C5-O6-H26 -66°; C9-N10-C11-O12 -62°; hydrogen bond O12-H···O16 1.96 Å	0.00
2	C1-S2-C3-C4 93°; S2-C3-C4-C5 -58°; C3-C4-C5-O6 -159°; C4-C5-O6-H26 -63°; C9-N10-C11-O12 -71°; hydrogen bond O12-H···O15 2.00 Å	1.17
3	C1-S2-C3-C4 52°; S2-C3-C4-C5 60°; C3-C4-C5-O6 -68°; C4-C5-O6-H26 58°; C9-N10-C11-O12 -169°	10.92
4	C1-S2-C3-C4 55°; S2-C3-C4-C5 175°; C3-C4-C5-O6 -54°; C4-C5-O6-H26 99°; C9-N10-C11-O12 -72°; hydrogen bond O6-H···O15 2.12 Å	12.93
5	C1-S2-C3-C4 -44°; S2-C3-C4-C5 -55°; C3-C4-C5-O6 109°; C4-C5-O6-H26 179°; C9-N10-C11-O12 -95°; hydrogen bond O12-H···O15 2.10 Å	14.58